**Computed conformers (isolated molecules, atoms numbered as in the SMILES, hydrogens last, from a machine-learned potential, ±0.1 kcal/mol)**

O=C(O[C@H]1CCCNC1)[C@H]1C[C@@H]2CCN[C@H]2C1:

conformer	shape	ΔE (kcal/mol)
1	O1-C2-O3-C4 2°; C2-O3-C4-C5 80°; O1-C2-C10-C11 -90°; O3 on C4 equatorial	0.00
2	O1-C2-O3-C4 -5°; C2-O3-C4-C5 166°; O1-C2-C10-C11 -8°; O3 on C4 axial	0.09
3	O1-C2-O3-C4 -4°; C2-O3-C4-C5 164°; O1-C2-C10-C11 -15°; O3 on C4 axial	0.12
4	O1-C2-O3-C4 -1°; C2-O3-C4-C5 82°; O1-C2-C10-C11 -22°; O3 on C4 equatorial	0.27
5	O1-C2-O3-C4 2°; C2-O3-C4-C5 155°; O1-C2-C10-C11 -93°; O3 on C4 equatorial	0.49

O=C(O[C@H]1CCCNC1)[C@@H]1C[C@H]2CCN[C@@H]2C1:

conformer	shape	ΔE (kcal/mol)
1	O1-C2-O3-C4 -1°; C2-O3-C4-C5 158°; O1-C2-C10-C11 -133°; O3 on C4 axial	0.00
2	O1-C2-O3-C4 2°; C2-O3-C4-C5 81°; O1-C2-C10-C11 -127°; O3 on C4 axial	0.08
3	O1-C2-O3-C4 0°; C2-O3-C4-C5 81°; O1-C2-C10-C11 -130°; O3 on C4 equatorial	0.28
4	O1-C2-O3-C4 -1°; C2-O3-C4-C5 160°; O1-C2-C10-C11 -134°; O3 on C4 equatorial	0.29
5	O1-C2-O3-C4 -1°; C2-O3-C4-C5 159°; O1-C2-C10-C11 -129°; O3 on C4 equatorial	0.30

O=C(O[C@H]1CCCNC1)[C@@H]1C[C@@H]2CCN[C@H]2C1:

conformer	shape	ΔE (kcal/mol)
1	O1-C2-O3-C4 -4°; C2-O3-C4-C5 159°; O1-C2-C10-C11 100°; O3 on C4 equatorial	0.00
2	O1-C2-O3-C4 -3°; C2-O3-C4-C5 161°; O1-C2-C10-C11 109°; O3 on C4 equatorial	0.04
3	O1-C2-O3-C4 3°; C2-O3-C4-C5 82°; O1-C2-C10-C11 -101°; O3 on C4 axial	0.19
4	O1-C2-O3-C4 3°; C2-O3-C4-C5 83°; O1-C2-C10-C11 33°; O3 on C4 axial	0.20
5	O1-C2-O3-C4 0°; C2-O3-C4-C5 158°; O1-C2-C10-C11 -101°; O3 on C4 equatorial	0.65

CC#C[C@H]1CC[C@H]1S:

conformer	shape	ΔE (kcal/mol)
1	C6-C7-S8-H18 63°	0.00
2	C6-C7-S8-H18 153°	0.90
3	C6-C7-S8-H18 -67°	1.67
4	C6-C7-S8-H18 -90°	1.71
5	C6-C7-S8-H18 61°	2.01

18
CC#C[C@H]1CC[C@H]1S conformer 1, 0.00 kcal/mol
C -1.4397 2.0933 -2.0905
C -1.0904 1.1727 -1.0118
C -0.8233 0.4194 -0.1063
C -0.4769 -0.4845 0.9797
C -0.1001 -1.9096 0.4810
C 1.3807 -1.4757 0.4549
C 1.0090 -0.3595 1.4471
S 1.8602 1.2178 1.4505
H -1.6221 1.5541 -3.0181
H -0.6366 2.8070 -2.2647
H -2.3392 2.6517 -1.8387
H -1.2200 -0.4215 1.7725
H -0.2912 -2.6479 1.2570
H -0.5517 -2.2285 -0.4534
H 1.6461 -1.0517 -0.5122
H 2.1410 -2.1884 0.7632
H 1.0791 -0.7271 2.4706
H 1.4751 1.5782 0.2191

18
CC#C[C@H]1CC[C@H]1S conformer 2, 0.90 kcal/mol
C -0.4844 2.7184 2.1548
C -0.0361 1.6840 1.2270
C 0.3363 0.8212 0.4686
C 0.7502 -0.2297 -0.4413
C 0.8109 -1.6991 0.0436
C 0.3391 -2.1287 -1.3613
C -0.2062 -0.6975 -1.5807
S -1.9604 -0.6564 -1.1561
H -0.3453 2.3954 3.1848
H -1.5413 2.9338 2.0088
H 0.0741 3.6410 2.0088
H 1.7019 0.0350 -0.9065
H 0.0452 -1.8831 0.7924
H 1.7715 -2.0624 0.3978
H -0.3750 -2.9457 -1.4308
H 1.1766 -2.3241 -2.0289
H -0.0467 -0.2426 -2.5540
H -2.0103 0.6405 -0.8271

18
CC#C[C@H]1CC[C@H]1S conformer 3, 1.67 kcal/mol
C 0.3360 1.7945 3.1032
C -0.0816 1.0333 1.9303
C -0.4216 0.3990 0.9611
C -0.7855 -0.3539 -0.2252
C -0.7485 0.3401 -1.6102
C -0.2457 -0.9896 -2.2083
C 0.1960 -1.4247 -0.7934
S 1.9053 -0.9809 -0.3922
H -0.1723 1.4379 3.9972
H 0.1053 2.8509 2.9787
H 1.4088 1.6968 3.2593
H -1.7545 -0.8342 -0.0827
H -1.6835 0.7508 -1.9812
H 0.0247 1.1034 -1.6300
H 0.5251 -0.9449 -2.9726
H -1.0711 -1.6105 -2.5566
H 0.0048 -2.4522 -0.4969
H 2.4585 -1.8157 -1.2806

18
CC#C[C@H]1CC[C@H]1S conformer 4, 1.71 kcal/mol
C -1.1083 -2.9653 1.1798
C -0.9529 -1.6889 0.4890
C -0.8111 -0.6392 -0.0895
C -0.5838 0.6274 -0.7709
C -0.5721 1.8443 0.1992
C 0.9610 1.7025 0.3034
C 0.9242 0.9237 -1.0250
S 1.9863 -0.5107 -1.2895
H -1.5047 -2.8173 2.1824
H -0.1471 -3.4692 1.2643
H -1.7885 -3.6186 0.6368
H -1.2237 0.7058 -1.6476
H -0.8631 2.7542 -0.3220
H -1.1532 1.7378 1.1103
H 1.2412 1.0411 1.1206
H 1.5653 2.6057 0.3368
H 1.0140 1.5950 -1.8762
H 3.0167 0.1716 -1.8021

CC#C[C@H]1CC[C@@H]1S:

conformer	shape	ΔE (kcal/mol)
1	C6-C7-S8-H18 -52°	0.00
2	C6-C7-S8-H18 179°	0.14
3	C6-C7-S8-H18 79°	0.85
4	C6-C7-S8-H18 -168°	1.94
5	C6-C7-S8-H18 67°	2.38

18
CC#C[C@H]1CC[C@@H]1S conformer 1, 0.00 kcal/mol
C 2.0907 -0.7955 -2.8928
C 1.2447 -0.2972 -1.8123
C 0.5474 0.1214 -0.9200
C -0.3004 0.5723 0.1672
C -1.7750 0.0933 0.2364
C -1.6366 0.0231 1.7723
C -0.1123 -0.0614 1.5706
S 1.0266 0.6595 2.7557
H 3.0469 -1.1406 -2.5038
H 2.2843 -0.0134 -3.6243
H 1.6120 -1.6285 -3.4043
H -0.2625 1.6589 0.2621
H -1.8716 -0.8965 -0.2047
H -2.5282 0.7559 -0.1804
H -1.9104 0.9691 2.2384
H -2.1176 -0.7936 2.3030
H 0.2041 -1.0981 1.4569
H 0.4579 1.8713 2.7800

18
CC#C[C@H]1CC[C@@H]1S conformer 2, 0.14 kcal/mol
C 2.4759 -2.4283 -0.8619
C 1.5739 -1.3004 -0.6487
C 0.8337 -0.3616 -0.4782
C -0.0848 0.7365 -0.2403
C -1.4723 0.7428 -0.9341
C -2.0646 1.3399 0.3610
C -0.8449 0.7743 1.1109
S -0.2278 1.7789 2.4699
H 2.8861 -2.7767 0.0841
H 3.3053 -2.1428 -1.5063
H 1.9517 -3.2592 -1.3305
H 0.4092 1.6966 -0.3924
H -1.8207 -0.2739 -1.1028
H -1.5630 1.3182 -1.8513
H -2.0360 2.4291 0.3423
H -3.0461 1.0079 0.6863
H -1.0389 -0.2398 1.4541
H 0.7633 0.9583 2.8378

18
CC#C[C@H]1CC[C@@H]1S conformer 3, 0.85 kcal/mol
C -0.6167 2.4768 -2.6221
C -0.2165 1.3997 -1.7215
C 0.1097 0.4994 -0.9865
C 0.4847 -0.5633 -0.0720
C 1.4255 -0.2556 1.1231
C 0.6011 -1.2510 1.9668
C -0.5551 -1.0491 0.9684
S -1.5702 -2.4362 0.4283
H -1.6896 2.4456 -2.8023
H -0.1090 2.3867 -3.5805
H -0.3717 3.4484 -2.1973
H 0.8687 -1.4256 -0.6212
H 1.2875 0.7704 1.4579
H 2.4838 -0.4551 0.9804
H 0.9955 -2.2629 1.8927
H 0.4078 -1.0081 3.0083
H -1.1906 -0.2155 1.2607
H -2.3449 -2.5046 1.5167

18
CC#C[C@H]1CC[C@@H]1S conformer 4, 1.94 kcal/mol
C -1.7671 -1.5707 -2.5639
C -0.8314 -1.0951 -1.5486
C -0.0500 -0.7109 -0.7118
C 0.8565 -0.2212 0.3175
C 1.3393 1.2374 0.0780
C 0.2277 1.7320 1.0268
C 0.0891 0.2930 1.5749
S 1.0229 0.1471 3.1140
H -2.4406 -2.3178 -2.1480
H -1.2338 -2.0221 -3.3985
H -2.3680 -0.7495 -2.9499
H 1.6361 -0.9524 0.5228
H 2.3304 1.3922 0.4967
H 1.3123 1.5863 -0.9500
H 0.4832 2.5083 1.7449
H -0.6702 2.0238 0.4861
H -0.9175 -0.0927 1.7061
H 0.9811 -1.1879 3.2029

O=C(O)[C@H](B(O)O)c1ccccc1:

conformer	shape	ΔE (kcal/mol)
1	O1-C2-O3-H14 1°; O1-C2-C4-B5 34°; C2-C4-B5-O6 -23°; C4-B5-O6-H16 5°; C4-B5-O7-H17 177°; hydrogen bond O6-H···O1 1.93 Å	0.00
2	O1-C2-O3-H14 0°; O1-C2-C4-B5 -51°; C2-C4-B5-O6 33°; C4-B5-O6-H16 -4°; C4-B5-O7-H17 5°; hydrogen bond O6-H···O1 1.97 Å	1.87
3	O1-C2-O3-H14 1°; O1-C2-C4-B5 32°; C2-C4-B5-O6 -16°; C4-B5-O6-H16 1°; C4-B5-O7-H17 2°; hydrogen bond O6-H···O1 1.93 Å	2.57
4	O1-C2-O3-H14 0°; O1-C2-C4-B5 -119°; C2-C4-B5-O6 -137°; C4-B5-O6-H16 4°; C4-B5-O7-H17 179°	3.43